Calculated bond dissociation enthalpy by substituent (isolated molecules, 298.15 K, ±1.9 kJ/mol):

| substituent | molecule | product | bond dissociation enthalpy (kJ/mol) |
| --- | --- | --- | --- |
| aminomethyl | CC(C=[N+]=[N-])CCN | C[CH]C=[N+]=[N-] + [CH2]CN | 264.2 |
| chloro | CC(C=[N+]=[N-])CCl | C[CH]C=[N+]=[N-] + [CH2]Cl | 259.0 |
| cyclopropyl | CC(C=[N+]=[N-])CC1CC1 | C[CH]C=[N+]=[N-] + [CH2]C1CC1 | 251.2 |
| H | CC(C)C=[N+]=[N-] | [CH3] + C[CH]C=[N+]=[N-] | 262.4 |
| methylsulfonyl | CC(C=[N+]=[N-])CS(C)(=O)=O | C[CH]C=[N+]=[N-] + [CH2]S(C)(=O)=O | 271.9 |
| formyl | CC(C=[N+]=[N-])CC=O | C[CH]C=[N+]=[N-] + [CH2]C=O | 234.8 |
| methoxycarbonyl | COC(=O)CC(C)C=[N+]=[N-] | [CH2]C(=O)OC + C[CH]C=[N+]=[N-] | 247.9 |